**Isomers of C8H18O3Si, computed (isolated molecules, 298.15 K, from a machine-learned potential, ±0.01 eV)**

isomer: relative enthalpy (eV)
C[Si](C)(C)C[C@@H](O)[C@H](O)[C@H]1CO1: 0.000
C[Si](C)(C)C[C@@H](O)[C@H](O)[C@@H]1CO1: 0.006
C[Si](C)(C)C[C@@H](O)[C@@H](O)[C@@H]1CO1: 0.018
C[Si](C)(C)C[C@@H](O)[C@@H](O)[C@H]1CO1: 0.027